## Enthalpies of isomers (calculated, gas phase, 298.15 K)

### C7H10O (±0.008 eV)

isomer: enthalpy above the lowest of these (eV)
CC#CC/C(O)=C/C: 0.000
CC#CC/C(O)=C\C: 0.078

### C13H17ClN4OS2 (±0.013 eV)

O=C(Nc1nc(Cl)ns1)[C@H]1[C@H]2NCC[C@H]2[C@@H]2CCCS[C@@H]21: 0.000
O=C(Nc1nc(Cl)ns1)[C@H]1[C@H]2NCC[C@H]2[C@H]2CCCS[C@H]21: 0.257
O=C(Nc1nc(Cl)ns1)[C@H]1[C@H]2NCC[C@H]2[C@H]2CCCS[C@@H]21: 0.014
O=C(Nc1nc(Cl)ns1)[C@H]1[C@H]2NCC[C@@H]2[C@H]2CCCS[C@H]21: 0.672

### C13H12N2OS (±0.03 eV)

Nc1ccc(/C=N/C(=O)Cc2cccs2)cc1: 0.100
O[C@H](c1ccccc1)c1nccc2c1NCS2: 0.000
Nc1ccc([C@H]2NC(=O)[C@H]2c2cccs2)cc1: 0.096
CSc1ccc(CC(=O)c2cnccn2)cc1: 0.345